**Calculated geometry (isolated molecules, Å, at the energy minimum)**

35
C12H19NO3
C -0.323 -1.134 -1.629
C 0.582 -3.737 3.146
H -0.118 4.732 -1.655
H 1.390 -4.465 3.185
H -0.596 -2.179 -1.762
C -1.317 -0.177 -2.393
O 0.142 3.012 -0.641
C 0.607 3.923 -1.645
H -1.541 -0.994 0.072
O 2.542 2.120 -1.349
H 1.862 -2.058 2.649
H -2.154 -0.735 -2.811
H 0.631 3.437 -2.618
C -1.837 0.924 -1.397
H -0.310 -4.228 2.761
H -1.947 1.892 -1.883
C 0.423 1.697 -0.761
C -0.756 0.877 1.244
H 1.189 -0.174 1.082
H 3.281 1.558 -1.589
H -0.340 1.754 1.733
O -1.146 -1.574 2.806
C -0.117 -1.508 2.167
C 0.965 -2.558 2.272
H 0.695 -0.983 -1.972
H -2.800 0.641 -0.974
C -0.548 -0.628 -0.217
C 0.129 -0.405 1.175
N 1.529 1.162 -1.111
H -0.800 0.296 -3.226
H 1.595 4.298 -1.405
H 1.216 -2.872 1.255
C -0.756 0.866 -0.323
H 0.358 -3.409 4.158
H -1.731 0.631 1.659

Structure: CCC(=O)[C@@H]1C[C@]2(/C(=N/O)OC)CCC[C@@H]12

40
C12H18ClN5O3S
Cl -2.453 1.629 4.666
C 0.427 -1.263 -0.690
H -4.633 -2.091 -0.693
C -4.002 -0.039 0.182
H 5.549 1.043 1.632
H -4.755 0.389 -0.468
N -3.995 0.727 1.404
C 2.650 -0.586 -0.953
C -0.114 -0.106 -1.530
H 6.047 -0.636 1.562
H -1.948 -0.097 0.212
C -2.605 -0.376 -1.725
C 2.260 0.599 -1.828
H 0.599 -2.125 -1.348
S -4.492 -1.758 0.597
H 3.603 -1.342 1.592
C 0.943 0.314 -2.540
H -1.296 -0.774 -3.169
C 3.941 -0.293 -0.202
C 5.263 0.031 1.912
N -1.337 -0.480 -2.208
H 2.843 -1.460 -1.591
H -0.318 0.742 -0.872
N -2.711 0.085 -0.424
O -3.592 -0.641 -2.392
O 4.933 -0.029 -0.845
H 0.601 1.186 -3.097
H -0.279 -1.564 0.083
C -4.644 1.951 2.963
O 1.622 -0.900 -0.029
C -3.399 1.397 3.273
N -5.004 1.502 1.763
H 3.062 0.794 -2.537
N -3.001 0.615 2.277
C 3.924 -0.339 1.302
H 1.086 -0.502 -3.258
H -5.261 2.626 3.527
H 5.214 -0.027 2.997
H 2.154 1.480 -1.190
H 3.120 0.317 1.644

Structure: CCC(=O)[C@@H]1CC[C@@H](NC(=O)N[C@@H](S)n2ncc(Cl)n2)CO1